# Bonds broken and formed (calculated, gas phase, 298.15 K, bond dissociation enthalpies in kcal/mol, machine-learned potential, ±0.6 kcal/mol)

N#Cc1ccc(Cc2ccccc2)[nH]1 + [H][H] → c1ccc(Cc2ccc[nH]2)cc1 + C#N: ΔH 0.3 kcal/mol
  broken: C-C in N#Cc1ccc(Cc2ccccc2)[nH]1 142.1, H-H in [H][H] 104.1
  formed: C-H in c1ccc(Cc2ccc[nH]2)cc1 119.6, C-H in C#N 126.3